A relaxed molecule, calculated positions (Å). Atoms in the order of the SMILES, hydrogens last

C/N=C(/C)c1ccccc1:

Angles: C1–N2–C3 120°, N2–C3–C4 118°, N2–C3–C5 126°, C4–C3–C5 116°, C3–C5–C6 121°, C3–C5–C10 120°, C6–C5–C10 119°, C5–C6–C7 121°, C6–C7–C8 120°, C7–C8–C9 120°, C8–C9–C10 120°, C5–C10–C9 121°

atom	x (Å)	y (Å)	z (Å)
C1	1.834	-0.846	-1.745
N2	2.091	-0.976	-0.321
C3	1.241	-0.552	0.530
C4	1.570	-0.672	1.990
C5	-0.090	0.049	0.212
C6	-1.051	-0.681	-0.488
C7	-2.299	-0.131	-0.757
C8	-2.598	1.160	-0.336
C9	-1.646	1.896	0.361
C10	-0.404	1.338	0.643
H11	1.031	-0.153	-2.001
H12	2.755	-0.519	-2.222
H13	1.593	-1.829	-2.153
H14	2.559	-1.105	2.107
H15	0.830	-1.295	2.495
H16	1.541	0.307	2.471
H17	-0.819	-1.684	-0.818
H18	-3.036	-0.710	-1.297
H19	-3.566	1.590	-0.550
H20	-1.872	2.900	0.690
H21	0.331	1.915	1.190